## Electron affinities of radicals, computed (gas phase, 298.15 K, machine-learned potential, ±3 kJ/mol)

radical	anion	electron affinity (kJ/mol)
[CH2]C(=O)OC1CN(C(=O)OC)CCO1	[CH2-]C(=O)OC1CN(C(=O)OC)CCO1	206.4
c1cc(CCCC2C3=C([N]N=N3)C3CCCCC32)c2n[nH]nc2c1	c1cc(CCCC2c3nn[n-]c3C3CCCCC23)c2n[nH]nc2c1	308.2
c1cc(CCCC2c3nn[nH]c3C3CCCCC23)c2c(c1)=N[N]N=2	c1cc(CCCC2c3nn[nH]c3C3CCCCC23)c2n[n-]nc2c1	367.8
[CH2]C(=O)OCCc1ccccc1	[CH2-]C(=O)OCCc1ccccc1	185.8